## Proton affinities, calculated (isolated molecules, 298.15 K, ±0.02 eV)

### Nc1cccc(NO)c1

ion formed: atom, proton affinity (eV)
[NH3+]c1cccc(NO)c1: N, 9.251
Nc1cccc([NH2+]O)c1: N, 9.188

### Nc1cccn1C=O

[NH3+]c1cccn1C=O: N, 9.107
Nc1cccn1C=[OH+]: O, 8.955

### Nc1ccnc(NO)n1

Nc1cc[nH+]c(NO)n1: N, 10.081
Nc1ccnc(NO)[nH+]1: N, 9.684
Nc1ccnc([NH2+]O)n1: N, 9.215
[NH3+]c1ccnc(NO)n1: N, 8.689

### Nc1ccnn1B(O)O

Nc1cc[nH+]n1B(O)O: N, 9.836
[NH3+]c1ccnn1B(O)O: N, 8.951

### Nc1ccnnc1

Nc1cc[nH+]nc1: N, 10.060
Nc1ccn[nH+]c1: N, 9.791
[NH3+]c1ccnnc1: N, 8.318

### Nc1ccnnc1Br

Nc1cc[nH+]nc1Br: N, 9.877
Nc1ccn[nH+]c1Br: N, 9.579
[NH3+]c1ccnnc1Br: N, 8.284

### Nc1ccnnn1

Nc1cc[nH+]nn1: N, 9.585
Nc1ccn[nH+]n1: N, 9.515
Nc1ccnn[nH+]1: N, 9.296
[NH3+]c1ccnnn1: N, 8.192

### Nc1ccoc1S

[NH3+]c1ccoc1S: N, 9.004
Nc1ccoc1[SH2+]: S, 8.170

### Nc1cn[nH]c1

Nc1c[nH][nH+]c1: N, 9.459
[NH3+]c1cn[nH]c1: N, 9.041

### Nc1cn[nH]n1

Nc1c[nH+][nH]n1: N, 8.836
[NH3+]c1cn[nH]n1: N, 8.705

### Nc1cnc(CO)nn1

Nc1cnc(CO)[nH+]n1: N, 9.746
Nc1cnc(CO)n[nH+]1: N, 9.306
Nc1c[nH+]c(CO)nn1: N, 9.264
[NH3+]c1cnc(CO)nn1: N, 8.291

### Nc1cncnc1S

Nc1c[nH+]cnc1S: N, 9.618
Nc1cnc[nH+]c1S: N, 9.363
[NH3+]c1cncnc1S: N, 8.594
Nc1cncnc1[SH2+]: S, 7.820